Reaction thermochemistry, calculated (gas phase, 298.15 K, from a machine-learned potential, ±0.6 kcal/mol)

{"reaction": "Sc1ncc(Br)cn1 + ClCl = Sc1ncc(Br)c(Cl)n1 + Cl", "delta_h_kcal_per_mol": -28.9}
{"reaction": "Sc1ncc(Br)cn1 + Cl = Sc1ncc(Cl)cn1 + Br", "delta_h_kcal_per_mol": 1.3}
{"reaction": "Sc1ncc(Br)cn1 + O[N+](=O)[O-] = O=[N+]([O-])c1nc(S)ncc1Br + O", "delta_h_kcal_per_mol": -21.7}
{"reaction": "C#CCNC(=O)CC#C + C = C#CC + C#CCC(=O)NC", "delta_h_kcal_per_mol": 0.8}
{"reaction": "C#CCNC(=O)CC#C + ClCl = C#CCNC(=O)C(Cl)C#C + Cl", "delta_h_kcal_per_mol": -22.2}
{"reaction": "C#CCNC(=O)CC#C + [H][H] = C#CCC(=O)NCC=C", "delta_h_kcal_per_mol": -42.2}
{"reaction": "C#CCNC(=O)CC#C + C = C#C + C#CCNC(=O)CC", "delta_h_kcal_per_mol": 7.2}
{"reaction": "O=CC(O)C(O)Cc1ccccc1 + O[N+](=O)[O-] = O=CC(O)C(O)Cc1cccc([N+](=O)[O-])c1 + O", "delta_h_kcal_per_mol": -28.1}
{"reaction": "O=CC(O)C(O)Cc1ccccc1 + C#N = N#CC(O)C(O)C(O)Cc1ccccc1", "delta_h_kcal_per_mol": -13.9}
{"reaction": "O=CC(O)C(O)Cc1ccccc1 = O=CC(=O)C(O)Cc1ccccc1 + [H][H]", "delta_h_kcal_per_mol": 22.3}
{"reaction": "O=CC(O)C(O)Cc1ccccc1 + OO = O=C(O)C(O)C(O)Cc1ccccc1 + O", "delta_h_kcal_per_mol": -87.5}
{"reaction": "NC(S)C(=O)NCO + O = NC(S)C(=O)O + NCO", "delta_h_kcal_per_mol": 8.0}
{"reaction": "NC(S)C(=O)NCO = NC(S)C(=O)NC=O + [H][H]", "delta_h_kcal_per_mol": 11.2}
{"reaction": "NC(S)C(=O)NCO + ClCl = NC(S)(Cl)C(=O)NCO + Cl", "delta_h_kcal_per_mol": -27.0}
{"reaction": "NC(S)C(=O)NCO + C = CC(=O)NCO + NCS", "delta_h_kcal_per_mol": 4.9}
{"reaction": "C=CC(OC=CC(F)(F)F)c1ccncc1 + O[N+](=O)[O-] = C=CC(OC=CC(F)(F)F)c1ccncc1[N+](=O)[O-] + O", "delta_h_kcal_per_mol": -25.5}
{"reaction": "C=CC(OC=CC(F)(F)F)c1ccncc1 + C = C=CCOC=CC(F)(F)F + Cc1ccncc1", "delta_h_kcal_per_mol": 3.7}
{"reaction": "C=CC(OC=CC(F)(F)F)c1ccncc1 + ClCl = C=CC(OC=CC(F)(F)F)c1ccnc(Cl)c1 + Cl", "delta_h_kcal_per_mol": -30.4}
{"reaction": "C=CC(OC=CC(F)(F)F)c1ccncc1 + BrBr = FC(F)(F)C=COC(c1ccncc1)C(Br)CBr", "delta_h_kcal_per_mol": -28.2}
{"reaction": "CC(CN)CCCN + C = CC(C)CCCN + CN", "delta_h_kcal_per_mol": 4.1}
{"reaction": "CC(CN)CCCN + ClCl = CC(CN)CCC(N)Cl + Cl", "delta_h_kcal_per_mol": -36.9}
{"reaction": "CC(CN)CCCN + ClCl = CC(CN)CC(Cl)CN + Cl", "delta_h_kcal_per_mol": -32.6}